Calculated proton affinities (gas phase, 298.15 K, ±2 kJ/mol)

CCC(Cl)C(=O)OC:

| ion formed | atom | proton affinity (kJ/mol) |
| --- | --- | --- |
| CCC(Cl)C(=[OH+])OC | O | 829 |
| CCC(Cl)C(=O)[OH+]C | O | 745 |

FC(F)C1CN1:

| ion formed | atom | proton affinity (kJ/mol) |
| --- | --- | --- |
| FC(F)C1C[NH2+]1 | N | 879 |

CN(C)C1CCCC1O:

| ion formed | atom | proton affinity (kJ/mol) |
| --- | --- | --- |
| C[NH+](C)C1CCCC1O | N | 981 |

C#CC(C=C)OC(=O)CC1CO1:

| ion formed | atom | proton affinity (kJ/mol) |
| --- | --- | --- |
| C#CC(C=C)OC(=[OH+])CC1CO1 | O | 870 |

CC(C)CNS(=O)(=O)CC(C)(C)C:

| ion formed | atom | proton affinity (kJ/mol) |
| --- | --- | --- |
| CC(C)CNS(=O)(=[OH+])CC(C)(C)C | O | 842 |

C=COCC(=C)P(C)C:

| ion formed | atom | proton affinity (kJ/mol) |
| --- | --- | --- |
| C=COCC(=C)[PH+](C)C | P | 968 |
| C=C[OH+]CC(=C)P(C)C | O | 829 |

O=C(Nc1ncnc2c1CCNCC2)Nc1onc(S)c1[N+](=O)[O-]:

| ion formed | atom | proton affinity (kJ/mol) |
| --- | --- | --- |
| O=C(Nc1ncnc2c1CC[NH2+]CC2)Nc1onc(S)c1[N+](=O)[O-] | N | 947 |
| O=C(Nc1[nH+]cnc2c1CCNCC2)Nc1onc(S)c1[N+](=O)[O-] | N | 942 |
| O=C(Nc1nc[nH+]c2c1CCNCC2)Nc1onc(S)c1[N+](=O)[O-] | N | 927 |
| O=C(Nc1ncnc2c1CCNCC2)Nc1onc([SH2+])c1[N+](=O)[O-] | S | 757 |